Binding of pairs of molecules (calculated, isolated molecules, best geometry found, against the relaxed molecules far apart, machine-learned potential, ±0.4 kJ/mol)

pair: interaction energy (kJ/mol), closest contact
N/C=C/P with fluorobenzene (Fc1ccccc1): -17, H···C 2.76 Å
BrC[C@@H]1CO1 with acetaldehyde (CC=O): -26, H···O 2.39 Å
CC(=N)CO with benzonitrile (N#Cc1ccccc1): -27, H···H 2.57 Å
SC1CC1 with 2-pyridone (O=c1cccc[nH]1): -28, H···O 2.20 Å
methylammonium (C[NH3+]) with benzene (c1ccccc1): -74, H···C 2.25 Å
fluoride ([F-]) with pyridine (c1ccncc1): -87, F···H 1.60 Å

22
N/C=C/P and Fc1ccccc1, interaction energy -17 kJ/mol
N 1.13 -0.03 -1.46
C 1.10 1.34 -1.22
C 0.00 2.09 -1.09
P -0.00 3.86 -0.72
H 1.94 -0.50 -1.11
H 0.28 -0.52 -1.23
H 2.08 1.80 -1.17
H -0.97 1.61 -1.13
H -0.05 4.40 -2.03
H 1.40 4.03 -0.61
F 1.32 -0.48 2.58
C 0.36 -1.00 1.78
C 0.56 -2.26 1.26
C -0.43 -2.78 0.42
C -1.57 -2.05 0.13
C -1.74 -0.78 0.68
C -0.76 -0.24 1.52
H 1.45 -2.81 1.50
H -0.30 -3.77 -0.00
H -2.33 -2.46 -0.51
H -2.62 -0.20 0.46
H -0.86 0.75 1.95

17
BrC[C@@H]1CO1 and CC=O, interaction energy -26 kJ/mol
Br 0.68 0.16 -3.06
C -0.89 0.24 -1.91
C -1.04 -1.04 -1.16
C -1.50 -1.02 0.23
O -0.12 -1.25 -0.10
H -0.74 1.08 -1.24
H -1.73 0.42 -2.57
H -1.24 -1.92 -1.76
H -2.02 -1.88 0.63
H -1.68 -0.06 0.71
C 1.76 0.45 1.96
C 1.08 1.14 0.82
O 0.04 1.75 0.92
H 2.75 0.88 2.10
H 1.89 -0.60 1.71
H 1.18 0.56 2.87
H 1.59 1.07 -0.15

25
CC(=N)CO and N#Cc1ccccc1, interaction energy -27 kJ/mol
C -2.21 -1.55 -0.44
C -0.98 -1.94 0.32
N -0.02 -2.65 -0.12
C -0.85 -1.42 1.73
O 0.36 -1.80 2.32
H -2.31 -0.46 -0.46
H -3.10 -1.94 0.06
H -2.18 -1.92 -1.46
H -0.17 -2.94 -1.08
H -0.92 -0.33 1.70
H -1.70 -1.79 2.31
H 0.76 -2.42 1.69
N 0.11 -0.86 -3.01
C 0.43 -0.06 -2.23
C 0.79 0.91 -1.24
C 1.38 0.50 -0.04
C 1.69 1.45 0.92
C 1.43 2.80 0.69
C 0.85 3.20 -0.51
C 0.53 2.27 -1.48
H 1.57 -0.54 0.13
H 2.13 1.13 1.85
H 1.68 3.53 1.44
H 0.65 4.25 -0.69
H 0.07 2.57 -2.41